# Computed enthalpies of homolysis of NC(=O)C1CC=CCC1 (gas phase, 298.15 K, ±0.5 kcal/mol)

bond: radicals formed | enthalpy of homolysis (kcal/mol)
C-H: NC(=O)C1[CH]C=CCC1 + [H] | 83.5
C-H: NC(=O)C1C[CH]C=CC1 + [H] | 83.8
C-C: N[C]=O + [CH]1CC=CCC1 | 86.2
C-H: NC(=O)[C]1CC=CCC1 + [H] | 92.0
C-N: [NH2] + O=[C]C1CC=CCC1 | 98.5
C-H: NC(=O)C1[CH]CC=CC1 + [H] | 99.0
C-H: NC(=O)C1C[C]=CCC1 + [H] | 109.6
C-H: NC(=O)C1CC=[C]CC1 + [H] | 109.7
N-H: [NH]C(=O)C1CC=CCC1 + [H] | 111.8